A distorted molecule, calculated positions (Å) and forces (kcal/mol/Å, ±0.2). Atoms in the order of the SMILES, hydrogens last

N#Cc1ccc([C@@H](C=O)/C=C/[N+](=O)[O-])cc1:

Energy above the relaxed shape: 5.1 kcal/mol

atom x y z Fx Fy Fz
N1 1.727 -1.801 4.833 0.2 -0.2 0.7
C2 1.425 -1.536 3.747 -0.1 0.2 -0.5
C3 1.054 -1.208 2.401 0.9 0.1 -0.7
C4 -0.293 -1.187 2.035 0.3 0.3 0.0
C5 -0.646 -0.873 0.732 -1.8 1.5 -6.1
C6 0.336 -0.577 -0.217 11.3 0.9 -16.6
C7 0.005 -0.235 -1.680 -103.6 8.0 69.9
C8 -0.982 -1.320 -2.175 14.5 1.4 -8.9
O9 -2.084 -1.118 -2.614 3.0 2.9 5.6
C10 -0.686 1.122 -1.800 14.8 -7.5 -8.5
C11 -0.715 2.047 -0.849 1.1 -3.4 0.6
N12 -1.312 3.351 -1.110 -2.9 -0.3 1.0
O13 -1.308 4.130 -0.164 0.4 -0.5 -1.0
O14 -1.765 3.587 -2.219 0.3 0.4 0.3
C15 1.677 -0.602 0.159 0.2 -1.0 3.0
C16 2.042 -0.914 1.461 0.2 0.3 1.0
H17 -1.050 -1.418 2.770 0.0 0.2 -0.4
H18 -1.690 -0.852 0.450 -0.3 -0.2 0.3
H19 0.834 -0.272 -2.257 64.0 -2.5 -42.4
H20 -0.557 -2.338 -2.130 -2.4 -1.4 1.9
H21 -1.126 1.356 -2.760 -0.9 0.8 0.6
H22 -0.338 1.965 0.157 0.8 0.5 -0.4
H23 2.442 -0.373 -0.572 0.1 -0.3 0.5
H24 3.082 -0.932 1.752 0.0 0.0 0.2

Bond to hydrogen, length, relaxed length, force on H away from its neighbour:
C4–H17 1.080 1.080 -0.3
C5–H18 1.082 1.082 0.2
C7–H19 1.011 1.098 76.8
C8–H20 1.104 1.104 0.4
C10–H21 1.082 1.082 0.0
C11–H22 1.077 1.077 -0.1
C15–H23 1.083 1.083 -0.3
C16–H24 1.080 1.080 0.1